Calculated positions (Å), relaxed molecules. Atoms in the order of the SMILES, hydrogens last

## O=C(/C=C/[N+](=O)[O-])CCc1ccccc1

Double bonds: O1=C2, C3=C4, N5=O6
Aromatic bonds: C10:C11, C10:C15, C11:C12, C12:C13, C13:C14, C14:C15

Positions:
O1 1.084 3.098 0.063
C2 0.828 2.090 -0.565
C3 -0.564 1.897 -1.048
C4 -1.038 0.737 -1.494
N5 -2.442 0.608 -1.871
O6 -2.785 -0.504 -2.251
O7 -3.170 1.585 -1.790
C8 1.896 1.047 -0.808
C9 2.170 0.237 0.472
C10 0.978 -0.592 0.864
C11 0.743 -1.819 0.240
C12 -0.416 -2.539 0.504
C13 -1.355 -2.043 1.402
C14 -1.121 -0.831 2.042
C15 0.040 -0.111 1.775
H16 -1.224 2.749 -0.960
H17 -0.509 -0.197 -1.589
H18 1.625 0.376 -1.623
H19 2.797 1.588 -1.095
H20 3.032 -0.407 0.293
H21 2.434 0.930 1.270
H22 1.472 -2.207 -0.461
H23 -0.587 -3.484 0.009
H24 -2.260 -2.598 1.604
H25 -1.843 -0.443 2.748
H26 0.213 0.836 2.268

## C=C[C@@H](S/C=C\N(C)C)c1cccs1

Double bonds: C1=C2, C5=C6
Aromatic bonds: C10:C11, C10:S14, C11:C12, C12:C13, C13:S14

Positions:
C1 0.918 2.516 0.474
C2 0.974 1.789 -0.641
C3 0.578 0.350 -0.682
S4 -1.024 0.151 -1.576
C5 -2.117 0.984 -0.490
C6 -2.238 0.823 0.844
N7 -1.608 -0.087 1.681
C8 -1.975 0.041 3.082
C9 -1.569 -1.480 1.259
C10 1.564 -0.525 -1.388
C11 2.174 -0.332 -2.598
C12 3.019 -1.414 -2.969
C13 3.033 -2.411 -2.035
S14 2.021 -2.035 -0.707
H15 1.188 3.561 0.478
H16 0.594 2.072 1.407
H17 1.283 2.236 -1.577
H18 0.424 -0.004 0.338
H19 -2.697 1.776 -0.938
H20 -2.868 1.541 1.359
H21 -1.935 1.084 3.382
H22 -2.981 -0.349 3.282
H23 -1.265 -0.517 3.689
H24 -0.900 -2.029 1.920
H25 -1.211 -1.566 0.236
H26 -2.566 -1.936 1.310
H27 2.017 0.546 -3.205
H28 3.590 -1.449 -3.884
H29 3.584 -3.335 -2.055